Conformers (computed, gas phase, atoms numbered as in the SMILES, hydrogens last, ±0.4 kJ/mol)

**CC#C/C=C\C[C@H]1CO1**

conformer	shape	relative energy (kJ/mol)
1	C4-C5-C6-C7 -118°; C5-C6-C7-C8 -143°	0.0
2	C4-C5-C6-C7 -118°; C5-C6-C7-C8 -141°	0.0
3	C4-C5-C6-C7 114°; C5-C6-C7-C8 -30°	0.4
4	C4-C5-C6-C7 -106°; C5-C6-C7-C8 91°	1.0
5	C4-C5-C6-C7 107°; C5-C6-C7-C8 91°	1.2

19
CC#C/C=C\C[C@H]1CO1 conformer 1, 0.0 kJ/mol
C -3.479 -0.241 1.746
C -2.544 -0.575 0.677
C -1.764 -0.854 -0.205
C -0.868 -1.192 -1.262
C 0.450 -0.945 -1.239
C 1.174 -0.270 -0.118
C 1.807 1.015 -0.577
C 3.111 1.446 -0.081
O 2.979 0.874 -1.386
H -3.877 -1.144 2.205
H -2.986 0.345 2.520
H -4.315 0.340 1.360
H -1.300 -1.676 -2.128
H 1.045 -1.232 -2.098
H 0.484 -0.065 0.701
H 1.967 -0.922 0.256
H 1.123 1.775 -0.938
H 3.628 0.822 0.638
H 3.363 2.498 -0.069

19
CC#C/C=C\C[C@H]1CO1 conformer 2, 0.0 kJ/mol
C 3.556 0.585 -1.536
C 2.366 -0.221 -1.287
C 1.381 -0.892 -1.078
C 0.242 -1.717 -0.838
C -0.924 -1.272 -0.348
C -1.208 0.146 0.032
C -1.526 0.256 1.498
C -2.562 1.157 1.997
O -2.805 -0.250 1.894
H 3.298 1.639 -1.621
H 4.042 0.278 -2.460
H 4.272 0.476 -0.723
H 0.349 -2.768 -1.074
H -1.724 -1.985 -0.191
H -0.349 0.775 -0.203
H -2.068 0.514 -0.532
H -0.724 -0.022 2.174
H -3.111 1.765 1.289
H -2.505 1.536 3.008

19
CC#C/C=C\C[C@H]1CO1 conformer 3, 0.4 kJ/mol
C 2.759 -0.708 -2.383
C 1.516 -0.090 -1.933
C 0.483 0.418 -1.562
C -0.726 1.052 -1.147
C -1.545 0.572 -0.200
C -1.321 -0.699 0.552
C -1.068 -0.488 2.025
C -0.432 0.717 2.548
O -1.847 0.517 2.676
H 3.607 -0.054 -2.186
H 2.930 -1.651 -1.869
H 2.725 -0.904 -3.454
H -0.977 1.982 -1.640
H -2.428 1.142 0.053
H -2.204 -1.337 0.452
H -0.475 -1.243 0.128
H -0.967 -1.399 2.605
H -0.147 1.501 1.857
H 0.117 0.670 3.478

19
CC#C/C=C\C[C@H]1CO1 conformer 4, 1.0 kJ/mol
C -0.827 2.218 -2.522
C -0.550 0.874 -2.028
C -0.327 -0.239 -1.610
C -0.058 -1.555 -1.132
C -0.171 -1.922 0.153
C -0.571 -1.002 1.263
C 0.614 -0.641 2.119
C 1.418 0.537 1.811
O 0.488 0.544 2.903
H -0.562 2.966 -1.776
H -1.884 2.332 -2.755
H -0.256 2.422 -3.426
H 0.254 -2.285 -1.867
H 0.071 -2.946 0.411
H -1.330 -1.477 1.888
H -0.996 -0.084 0.858
H 1.095 -1.462 2.641
H 1.133 1.150 0.965
H 2.459 0.572 2.103

**C=C[C@H]1C(=O)NC(=O)[C@@H]1SC**

conformer	shape	relative energy (kJ/mol)
1	C1-C2-C3-C4 -143°; C7-C9-S10-C11 71°	0.0
2	C1-C2-C3-C4 4°; C7-C9-S10-C11 68°	0.8
3	C1-C2-C3-C4 117°; C7-C9-S10-C11 70°	0.8
4	C1-C2-C3-C4 -140°; C7-C9-S10-C11 -50°	3.9
5	C1-C2-C3-C4 2°; C7-C9-S10-C11 -52°	6.1

**c1cc2nc(CCOCc3cnc4ncncc4c3)ncc2cn1**

conformer	shape	relative energy (kJ/mol)
1	N4-C5-C6-C7 -14°; C5-C6-C7-O8 -70°; C6-C7-O8-C9 175°; C7-O8-C9-C10 -68°; O8-C9-C10-C11 -51°	0.0
2	N4-C5-C6-C7 -111°; C5-C6-C7-O8 37°; C6-C7-O8-C9 64°; C7-O8-C9-C10 -142°; O8-C9-C10-C11 165°	0.7
3	N4-C5-C6-C7 38°; C5-C6-C7-O8 80°; C6-C7-O8-C9 -79°; C7-O8-C9-C10 92°; O8-C9-C10-C11 -150°	1.1
4	N4-C5-C6-C7 -125°; C5-C6-C7-O8 69°; C6-C7-O8-C9 -93°; C7-O8-C9-C10 106°; O8-C9-C10-C11 29°	1.9
5	N4-C5-C6-C7 -128°; C5-C6-C7-O8 87°; C6-C7-O8-C9 -52°; C7-O8-C9-C10 -61°; O8-C9-C10-C11 150°	5.5

**CC(C)[C@H](N)CCN**

conformer	shape	relative energy (kJ/mol)
1	C1-C2-C4-N5 -61°; C2-C4-N5-H17 -175°; C2-C4-C6-C7 -163°; C4-C6-C7-N8 -69°; C6-C7-N8-H23 178°; hydrogen bond N5-H···N8 2.19 Å	0.0
2	C1-C2-C4-N5 68°; C2-C4-N5-H17 -180°; C2-C4-C6-C7 -163°; C4-C6-C7-N8 -67°; C6-C7-N8-H23 178°; hydrogen bond N5-H···N8 2.20 Å	0.5
3	C1-C2-C4-N5 178°; C2-C4-N5-H17 -172°; C2-C4-C6-C7 55°; C4-C6-C7-N8 70°; C6-C7-N8-H23 -180°; hydrogen bond N8-H···N5 2.26 Å	2.2
4	C1-C2-C4-N5 -67°; C2-C4-N5-H17 168°; C2-C4-C6-C7 175°; C4-C6-C7-N8 50°; C6-C7-N8-H23 62°	4.8
5	C1-C2-C4-N5 -179°; C2-C4-N5-H17 55°; C2-C4-C6-C7 173°; C4-C6-C7-N8 53°; C6-C7-N8-H23 -65°	5.7

**c1ccc(NCc2ccc3c(c2)CNCO3)cc1**

conformer	shape	relative energy (kJ/mol)
1	C3-C4-N5-C6 -163°; C4-N5-C6-C7 -81°; N5-C6-C7-C8 157°	0.0
2	C3-C4-N5-C6 -164°; C4-N5-C6-C7 -80°; N5-C6-C7-C8 160°	0.2
3	C3-C4-N5-C6 -163°; C4-N5-C6-C7 171°; N5-C6-C7-C8 66°	1.4
4	C3-C4-N5-C6 -165°; C4-N5-C6-C7 174°; N5-C6-C7-C8 63°	1.5
5	C3-C4-N5-C6 -162°; C4-N5-C6-C7 -83°; N5-C6-C7-C8 -30°	1.6

**C=C[C@H](N)N/C=C/OC(F)(F)F**

conformer	shape	relative energy (kJ/mol)
1	C1-C2-C3-N4 -122°; C2-C3-N4-H17 52°; C2-C3-N5-C6 -67°; C3-N5-C6-C7 -13°; C6-C7-O8-C9 -120°	0.0
2	C1-C2-C3-N4 -117°; C2-C3-N4-H17 -63°; C2-C3-N5-C6 -163°; C3-N5-C6-C7 -19°; C6-C7-O8-C9 125°	3.3
3	C1-C2-C3-N4 -129°; C2-C3-N4-H17 55°; C2-C3-N5-C6 -69°; C3-N5-C6-C7 144°; C6-C7-O8-C9 -113°	4.2
4	C1-C2-C3-N4 1°; C2-C3-N4-H17 62°; C2-C3-N5-C6 -171°; C3-N5-C6-C7 2°; C6-C7-O8-C9 -175°	10.5
5	C1-C2-C3-N4 -128°; C2-C3-N4-H17 180°; C2-C3-N5-C6 -160°; C3-N5-C6-C7 -8°; C6-C7-O8-C9 174°	11.6